# Enthalpies of isomers, computed (isolated molecules, 298.15 K, ±0.3 kcal/mol)

## C12H20ClNO2

isomer: ΔH relative to the lowest isomer listed (kcal/mol)
C[C@H]1C[C@H](Cl)[C@@H](C=O)NC[C@@H]1CC1COC1: 0.0
C[C@H]1C[C@H](Cl)[C@H](C=O)NC[C@@H]1CC1COC1: 0.9
C[C@H]1C[C@H](Cl)[C@H](C=O)NC[C@H]1CC1COC1: 2.3
C[C@H]1C[C@H](Cl)[C@@H](C=O)NC[C@H]1CC1COC1: 2.9

## C14H15N3O5S2

CCO[C@]1([N+](=O)[O-])Cc2nscc2SC[C@@H]1NC(=O)c1ccoc1: 0.0
CCO[C@]1([N+](=O)[O-])Cc2nscc2SC[C@H]1NC(=O)c1ccoc1: 5.7